**Calculated proton affinity by substituent (isolated molecules, 298.15 K, ±0.5 kcal/mol)**

substituent	molecule	product	proton affinity (kcal/mol)
hydroxy	CC(C)(C)CC(=O)OCO	CC(C)(C)CC(=O)[OH+]CO	183.0
H	COC(=O)CC(C)(C)C	C[OH+]C(=O)CC(C)(C)C	183.6
methylthio	CSCOC(=O)CC(C)(C)C	CSC[OH+]C(=O)CC(C)(C)C	186.5
ethyl	CCCOC(=O)CC(C)(C)C	CCC[OH+]C(=O)CC(C)(C)C	187.8
isopropyl	CC(C)COC(=O)CC(C)(C)C	CC(C)C[OH+]C(=O)CC(C)(C)C	188.5